Enthalpies of isomers, computed (gas phase, 298.15 K):

C12H18ClN3O2 (±3 kJ/mol)

isomer	relative enthalpy (kJ/mol)
C[C@H](CC(C)(C)C)c1cnnc(C(=O)OCCl)n1	0
O=C(C#C[C@H]1C[C@H](Cl)NCN1)N[C@@H]1CCCCO1	60

C6H11NS (±0.8 kJ/mol)

isomer	relative enthalpy (kJ/mol)
CS/C=C\[C@H]1C[C@H]1N	0
CS/C=C\[C@H]1C[C@@H]1N	1
CS/C=C/[C@H]1C[C@H]1N	2
CS/C=C/[C@H]1C[C@@H]1N	3

C14H19BrClN7O (±1.4 kJ/mol)

isomer	relative enthalpy (kJ/mol)
CN(C)[C@]1(Cl)[C@H](C[C@H](Cc2nnn[nH]2)C(=O)n2cccn2)C[C@H]1Br	0
CN(C)[C@]1(Cl)[C@H](C[C@@H](Cc2nnn[nH]2)C(=O)n2cccn2)C[C@H]1Br	12
CN(C)[C@]1(Cl)[C@@H](C[C@H](Cc2nnn[nH]2)C(=O)n2cccn2)C[C@H]1Br	12
CN(C)[C@]1(Cl)[C@H](C[C@H](Cc2nnn[nH]2)C(=O)n2cccn2)C[C@@H]1Br	24

C7H12O4S (±0.9 kJ/mol)

isomer	relative enthalpy (kJ/mol)
COCCC(=O)/C=C/S(C)(=O)=O	0
COCCC(=O)/C=C\S(C)(=O)=O	7

C8H14O2 (±0.8 kJ/mol)

isomer	relative enthalpy (kJ/mol)
CC(=O)C[C@H]1CC[C@@H](O)C1	0
CC(=O)C[C@H]1CC[C@H](O)C1	6

C10H16O2 (±0.9 kJ/mol)

isomer	relative enthalpy (kJ/mol)
C1O[C@H]1[C@@H]1CC[C@@H]([C@H]2CO2)CC1	0
C1O[C@H]1[C@@H]1CC[C@@H]([C@@H]2CO2)CC1	0
C1O[C@H]1[C@@H]1CC[C@H]([C@H]2CO2)CC1	3
C1O[C@H]1[C@@H]1CC[C@H]([C@@H]2CO2)CC1	4